Reaction enthalpies from bond strengths (calculated, gas phase, 298.15 K, bond dissociation enthalpies in kJ/mol, from a machine-learned potential, ±2 kJ/mol)

CCc1ccc2ccc(C#N)nc2c1 + O (water) → CCc1ccc2ccc(O)nc2c1 + C#N (hydrogen cyanide)
Broken: C-C in CCc1ccc2ccc(C#N)nc2c1 523.8, O-H in O (water) 496.4
Formed: C-O in CCc1ccc2ccc(O)nc2c1 480.7, C-H in C#N (hydrogen cyanide) 528.3
ΔH = 1020.2 - 1009.0 = 11.2 kJ/mol

N=COc1ccccc1 + [H][H] (hydrogen) → C=N + Oc1ccccc1 (phenol)
Broken: C-O in N=COc1ccccc1 310.4, H-H in [H][H] (hydrogen) 435.4
Formed: C-H in C=N 401.1, O-H in Oc1ccccc1 (phenol) 366.6
ΔH = 745.8 - 767.7 = -21.9 kJ/mol

CC(=O)Nc1ncccc1C=O + Cl (hydrogen chloride) → CC(=O)Cl (acetyl chloride) + Nc1ncccc1C=O
Broken: C-N in CC(=O)Nc1ncccc1C=O 361.6, Cl-H in Cl (hydrogen chloride) 431.1
Formed: C-Cl in CC(=O)Cl (acetyl chloride) 352.4, N-H in Nc1ncccc1C=O 421.9
ΔH = 792.7 - 774.3 = 18.4 kJ/mol

C#CC1COOO1 + CCl (chloromethane) → CC#CC1COOO1 + Cl (hydrogen chloride)
Broken: C-H in C#CC1COOO1 561.1, C-Cl in CCl (chloromethane) 349.7
Formed: C-C in CC#CC1COOO1 533.3, H-Cl in Cl (hydrogen chloride) 431.1
ΔH = 910.8 - 964.4 = -53.6 kJ/mol

O=Cc1c[nH]cn1 + CCl (chloromethane) → CC=O (acetaldehyde) + Clc1c[nH]cn1
Broken: C-C in O=Cc1c[nH]cn1 439.9, C-Cl in CCl (chloromethane) 349.7
Formed: C-C in CC=O (acetaldehyde) 353.0, C-Cl in Clc1c[nH]cn1 418.0
ΔH = 789.6 - 771.0 = 18.6 kJ/mol